Computed enthalpies of isomers (isolated molecules, 298.15 K)

C6H9BrO3 (±0.5 kcal/mol)

{"isomer": "COCCC(=O)C(=O)CBr", "enthalpy_above_the_lowest_of_these_kcal_per_mol": 40.5}
{"isomer": "O=C(/C=C/CCO)OCBr", "enthalpy_above_the_lowest_of_these_kcal_per_mol": 31.0}
{"isomer": "O=C(Br)/C=C/[C@H](O)CCO", "enthalpy_above_the_lowest_of_these_kcal_per_mol": 30.6}
{"isomer": "O=C(CBr)C(=O)CCCO", "enthalpy_above_the_lowest_of_these_kcal_per_mol": 28.9}
{"isomer": "C=CCCOC(=O)OCBr", "enthalpy_above_the_lowest_of_these_kcal_per_mol": 28.1}
{"isomer": "COC(=O)[C@H]1CO[C@H](Br)C1", "enthalpy_above_the_lowest_of_these_kcal_per_mol": 18.0}
{"isomer": "COC(=O)C[C@H](Br)CC=O", "enthalpy_above_the_lowest_of_these_kcal_per_mol": 17.5}
{"isomer": "COC(=O)CC[C@H](Br)C=O", "enthalpy_above_the_lowest_of_these_kcal_per_mol": 17.3}
{"isomer": "CC(=O)OCC[C@H](Br)C=O", "enthalpy_above_the_lowest_of_these_kcal_per_mol": 15.6}
{"isomer": "CC(=O)O[C@H]1C[C@H](Br)CO1", "enthalpy_above_the_lowest_of_these_kcal_per_mol": 13.3}
{"isomer": "O=CC[C@H](CCBr)C(=O)O", "enthalpy_above_the_lowest_of_these_kcal_per_mol": 7.4}
{"isomer": "CC(=O)C[C@H](CBr)C(=O)O", "enthalpy_above_the_lowest_of_these_kcal_per_mol": 0.0}

C8H9N5O (±0.6 kcal/mol)

{"isomer": "CO[C@H](N)c1cnc2cnncc2n1", "enthalpy_above_the_lowest_of_these_kcal_per_mol": 41.5}
{"isomer": "NCc1cc2n[nH]nc2cc1C(N)=O", "enthalpy_above_the_lowest_of_these_kcal_per_mol": 6.4}
{"isomer": "CC(=O)Nc1ccc(N)c2nn[nH]c12", "enthalpy_above_the_lowest_of_these_kcal_per_mol": 0.0}

C12H15NOS (±0.2 kcal/mol)

{"isomer": "O=C[C@H](N[C@H]1CCSC1)c1ccccc1", "enthalpy_above_the_lowest_of_these_kcal_per_mol": 0.9}
{"isomer": "O=C[C@H](N[C@@H]1CCSC1)c1ccccc1", "enthalpy_above_the_lowest_of_these_kcal_per_mol": 0.0}

C8H14ClNO2S2 (±0.2 kcal/mol)

{"isomer": "NS(=O)(=O)[C@]12CCS[C@@H]1CC[C@H](Cl)C2", "enthalpy_above_the_lowest_of_these_kcal_per_mol": 11.9}
{"isomer": "NS(=O)(=O)[C@]12CCS[C@@H]1CC[C@@H](Cl)C2", "enthalpy_above_the_lowest_of_these_kcal_per_mol": 6.0}
{"isomer": "NS(=O)(=O)[C@]12CCS[C@H]1CC[C@H](Cl)C2", "enthalpy_above_the_lowest_of_these_kcal_per_mol": 3.7}
{"isomer": "NS(=O)(=O)[C@]12CCS[C@H]1CC[C@@H](Cl)C2", "enthalpy_above_the_lowest_of_these_kcal_per_mol": 0.0}

C7H8ClN (±0.4 kcal/mol)

{"isomer": "Clc1ccc(C2CC2)[nH]1", "enthalpy_above_the_lowest_of_these_kcal_per_mol": 26.2}
{"isomer": "CCc1ncccc1Cl", "enthalpy_above_the_lowest_of_these_kcal_per_mol": 0.0}

C12H15BrFN3O4S2 (±0.3 kcal/mol)

{"isomer": "C[C@H]1CCO[C@]1(F)O[C@](C)(Br)CNS(=O)(=O)c1cc(C#N)sn1", "enthalpy_above_the_lowest_of_these_kcal_per_mol": 1.7}
{"isomer": "C[C@H]1CCO[C@]1(F)O[C@@](C)(Br)CNS(=O)(=O)c1cc(C#N)sn1", "enthalpy_above_the_lowest_of_these_kcal_per_mol": 1.7}
{"isomer": "C[C@H]1CCO[C@@]1(F)O[C@@](C)(Br)CNS(=O)(=O)c1cc(C#N)sn1", "enthalpy_above_the_lowest_of_these_kcal_per_mol": 1.1}
{"isomer": "C[C@H]1CCO[C@@]1(F)O[C@](C)(Br)CNS(=O)(=O)c1cc(C#N)sn1", "enthalpy_above_the_lowest_of_these_kcal_per_mol": 0.0}

C3H4N2O2 (±0.3 kcal/mol)

{"isomer": "N=C/C=C/[N+](=O)[O-]", "enthalpy_above_the_lowest_of_these_kcal_per_mol": 57.4}
{"isomer": "CC(=O)OC=[N+]=[N-]", "enthalpy_above_the_lowest_of_these_kcal_per_mol": 16.4}
{"isomer": "[N-]=[N+]=CCC(=O)O", "enthalpy_above_the_lowest_of_these_kcal_per_mol": 0.0}

C10H16BFN6O5 (±0.3 kcal/mol)

{"isomer": "CO[C@H]1[C@H](NO)[C@H](C(N)=O)C[C@@]1(/C=C(/F)n1cnnn1)B(O)O", "enthalpy_above_the_lowest_of_these_kcal_per_mol": 6.4}
{"isomer": "CO[C@H]1[C@H](NO)[C@H](C(N)=O)C[C@]1(/C=C(/F)n1cnnn1)B(O)O", "enthalpy_above_the_lowest_of_these_kcal_per_mol": 5.4}
{"isomer": "CO[C@H]1[C@H](NO)[C@@H](C(N)=O)C[C@]1(/C=C(/F)n1cnnn1)B(O)O", "enthalpy_above_the_lowest_of_these_kcal_per_mol": 0.6}
{"isomer": "CO[C@H]1[C@H](NO)[C@H](C(N)=O)C[C@]1(/C=C(\\F)n1cnnn1)B(O)O", "enthalpy_above_the_lowest_of_these_kcal_per_mol": 0.0}